Calculated positions (Å), relaxed molecules. Atoms in the order of the SMILES, hydrogens last

**CCCCCC(C)(C)C**

atom x y z
C1 -1.471 4.137 -0.453
C2 -0.852 2.845 -0.965
C3 -0.714 1.792 0.124
C4 -0.094 0.493 -0.376
C5 0.039 -0.543 0.733
C6 0.642 -1.899 0.341
C7 -0.219 -2.594 -0.712
C8 2.063 -1.727 -0.193
C9 0.688 -2.772 1.594
H10 -0.861 4.571 0.340
H11 -1.567 4.879 -1.244
H12 -2.465 3.955 -0.043
H13 -1.459 2.442 -1.779
H14 0.134 3.052 -1.390
H15 -1.700 1.582 0.551
H16 -0.106 2.193 0.940
H17 0.886 0.712 -0.806
H18 -0.710 0.098 -1.188
H19 0.649 -0.118 1.537
H20 -0.952 -0.723 1.165
H21 -0.218 -2.048 -1.655
H22 0.157 -3.598 -0.908
H23 -1.252 -2.682 -0.371
H24 2.074 -1.173 -1.131
H25 2.687 -1.194 0.526
H26 2.520 -2.701 -0.377
H27 1.115 -3.751 1.371
H28 -0.314 -2.922 2.000
H29 1.299 -2.306 2.369

Bonds of each atom but hydrogen, with their lengths:
C1: C2 1.521, H10 1.091, H11 1.089, H12 1.091
C2: C1 1.521, C3 1.521, H13 1.092, H14 1.093
C3: C2 1.521, C4 1.524, H15 1.095, H16 1.094
C4: C3 1.524, C5 1.523, H17 1.092, H18 1.093
C5: C4 1.523, C6 1.535, H19 1.095, H20 1.096
C6: C5 1.535, C7 1.527, C8 1.528, C9 1.528
C7: C6 1.527, H21 1.090, H22 1.090, H23 1.091
C8: C6 1.528, H24 1.089, H25 1.091, H26 1.092
C9: C6 1.528, H27 1.091, H28 1.091, H29 1.091

Angles: C1–C2–C3 113°, C2–C3–C4 113°, C3–C4–C5 112°, C4–C5–C6 117°, C5–C6–C7 111°, C5–C6–C8 111°, C5–C6–C9 108°, C7–C6–C8 110°, C7–C6–C9 109°, C8–C6–C9 109°

**Cc1ccc(CNC(=O)[C@@H](N)CN)cc1**

atom x y z
C1 2.088 -4.397 -0.809
C2 1.681 -3.132 -0.108
C3 0.686 -2.310 -0.642
C4 0.290 -1.148 0.006
C5 0.880 -0.773 1.214
C6 0.431 0.465 1.952
N7 0.118 1.565 1.071
C8 -1.148 1.943 0.813
O9 -2.134 1.478 1.371
C10 -1.283 3.041 -0.246
N11 -0.107 3.067 -1.110
C12 -2.594 2.833 -0.998
N13 -2.557 1.522 -1.648
C14 1.878 -1.584 1.745
C15 2.270 -2.750 1.093
H16 1.325 -5.167 -0.697
H17 2.227 -4.227 -1.876
H18 3.019 -4.787 -0.403
H19 0.218 -2.582 -1.579
H20 -0.477 -0.524 -0.432
H21 1.202 0.769 2.660
H22 -0.480 0.258 2.514
H23 0.816 1.951 0.453
H24 -1.330 3.986 0.301
H25 -0.037 3.961 -1.576
H26 -0.239 2.364 -1.830
H27 -2.671 3.602 -1.767
H28 -3.431 2.949 -0.308
H29 -3.239 1.473 -2.391
H30 -2.812 0.817 -0.967
H31 2.357 -1.302 2.674
H32 3.053 -3.364 1.521

Bonds of each atom but hydrogen, with their lengths:
C1: C2 1.502, H16 1.090, H17 1.089, H18 1.088
C2: C1 1.502, C3 1.397, C15 1.391
C3: C2 1.397, C4 1.388, H19 1.082
C4: C3 1.388, C5 1.396, H20 1.081
C5: C4 1.396, C6 1.510, C14 1.391
C6: C5 1.510, N7 1.444, H21 1.090, H22 1.090
N7: C6 1.444, C8 1.346, H23 1.009
C8: N7 1.346, O9 1.225, C10 1.531
O9: C8 1.225
C10: C8 1.531, N11 1.460, C12 1.526, H24 1.093
N11: C10 1.460, H25 1.011, H26 1.015
C12: C10 1.526, N13 1.464, H27 1.090, H28 1.091
N13: C12 1.464, H29 1.010, H30 1.013
C14: C5 1.391, C15 1.392, H31 1.083
C15: C2 1.391, C14 1.392, H32 1.083

Double bond: C8=O9
Aromatic bonds: C2:C3, C2:C15, C3:C4, C4:C5, C5:C14, C14:C15

Angles: C1–C2–C3 121°, C1–C2–C15 121°, C3–C2–C15 118°, C2–C3–C4 121°, C3–C4–C5 121°, C4–C5–C6 121°, C4–C5–C14 118°, C6–C5–C14 120°, C5–C6–N7 113°, C6–N7–C8 122°, N7–C8–O9 124°, N7–C8–C10 115°, O9–C8–C10 121°, C8–C10–N11 111°, C8–C10–C12 109°, N11–C10–C12 114°, C10–C12–N13 109°, C5–C14–C15 121°, C2–C15–C14 121°